**Conformers of CS(=O)(=O)c1cc([C@H]2CO2)[nH]n1 (computed, gas phase, atoms numbered as in the SMILES, hydrogens last, from a machine-learned potential, ±0.1 kcal/mol)**

conformer: shape | relative energy (kcal/mol)
1: C1-S2-C5-C6 134°; C6-C7-C8-C9 119° | 0.00
2: C1-S2-C5-C6 -130°; C6-C7-C8-C9 117° | 0.23
3: C1-S2-C5-C6 178°; C6-C7-C8-C9 119° | 0.63